Bond dissociation enthalpy by substituent (calculated, isolated molecules, 298.15 K, from a machine-learned potential, ±0.03 eV)

{"substituent": "benzyl", "molecule": "COOc1cccc(CCc2ccccc2)c1", "product": "COOc1cc[c]c(CCc2ccccc2)c1 + [H]", "bond_dissociation_enthalpy_ev": 4.922}
{"substituent": "cyclopropyl", "molecule": "COOc1cccc(CC2CC2)c1", "product": "COOc1cc[c]c(CC2CC2)c1 + [H]", "bond_dissociation_enthalpy_ev": 4.925}
{"substituent": "H", "molecule": "COOc1cccc(C)c1", "product": "COOc1cc[c]c(C)c1 + [H]", "bond_dissociation_enthalpy_ev": 4.926}
{"substituent": "methoxy", "molecule": "COCc1cccc(OOC)c1", "product": "COCc1[c]ccc(OOC)c1 + [H]", "bond_dissociation_enthalpy_ev": 4.934}
{"substituent": "acetoxy", "molecule": "COOc1cccc(COC(C)=O)c1", "product": "COOc1cc[c]c(COC(C)=O)c1 + [H]", "bond_dissociation_enthalpy_ev": 4.940}
{"substituent": "cyano", "molecule": "COOc1cccc(CC#N)c1", "product": "COOc1cc[c]c(CC#N)c1 + [H]", "bond_dissociation_enthalpy_ev": 4.942}
{"substituent": "methoxycarbonyl", "molecule": "COOc1cccc(CC(=O)OC)c1", "product": "COOc1cc[c]c(CC(=O)OC)c1 + [H]", "bond_dissociation_enthalpy_ev": 4.945}
{"substituent": "bromo", "molecule": "COOc1cccc(CBr)c1", "product": "COOc1cc[c]c(CBr)c1 + [H]", "bond_dissociation_enthalpy_ev": 4.950}